## Isomers of C6H12N2O3, computed (gas phase, 298.15 K, ±2 kJ/mol)

isomer,enthalpy above the lowest of these (kJ/mol)
CC(C)(C)/C(C[N+](=O)[O-])=N/O,457.4
CC(=O)NC[C@H](C)C[N+](=O)[O-],255.9
CC(=O)NCC[C@H](C)[N+](=O)[O-],248.3
CN(C)[C@H](N[C@H]1CO1)C(=O)O,194.6
NCN1CCO[C@H](C(=O)O)C1,91.4
CN(CC(N)=O)C(=O)CCO,0.0